Isomers of C9H10 (calculated, gas phase, 298.15 K, ±0.19 kcal/mol):

isomer: enthalpy above the lowest of these (kcal/mol)
C#CCC(=C)/C=C\C=C: 4.1
C#CCC(=C)/C=C/C=C: 0.0